Conformers (calculated, gas phase, atoms numbered as in the SMILES, hydrogens last, from a machine-learned potential, ±0.004 eV)

**COC(=O)CC(=N)O**

conformer	shape	relative energy (eV)
1	C1-O2-C3-O4 0°; O2-C3-C5-C6 -180°; C3-C5-C6-N7 0°; C5-C6-O8-H15 180°; hydrogen bond N7-H···O4 2.07 Å	0.000
2	C1-O2-C3-O4 1°; O2-C3-C5-C6 65°; C3-C5-C6-N7 -25°; C5-C6-O8-H15 178°	0.067
3	C1-O2-C3-O4 -2°; O2-C3-C5-C6 -42°; C3-C5-C6-N7 121°; C5-C6-O8-H15 179°	0.081
4	C1-O2-C3-O4 0°; O2-C3-C5-C6 -165°; C3-C5-C6-N7 -106°; C5-C6-O8-H15 -177°	0.083

15
COC(=O)CC(=N)O conformer 1, 0.000 eV
C 2.753 0.317 -0.600
O 1.685 -0.096 0.264
C 0.459 0.110 -0.229
O 0.255 0.598 -1.312
C -0.570 -0.352 0.767
C -2.012 -0.203 0.369
N -2.535 0.255 -0.682
O -2.793 -0.667 1.376
H 2.680 1.382 -0.803
H 2.711 -0.230 -1.537
H 3.665 0.089 -0.061
H -0.406 0.187 1.701
H -0.375 -1.399 1.002
H -1.813 0.558 -1.328
H -3.701 -0.548 1.073

15
COC(=O)CC(=N)O conformer 2, 0.067 eV
C -0.581 -0.120 -2.471
O -0.316 0.380 -1.152
C 0.737 -0.195 -0.544
O 1.416 -1.046 -1.054
C 0.961 0.369 0.834
C -0.152 0.084 1.813
N -1.375 -0.157 1.612
O 0.329 0.134 3.074
H -0.789 -1.185 -2.434
H -1.446 0.432 -2.821
H 0.276 0.054 -3.115
H 1.886 -0.048 1.220
H 1.075 1.452 0.764
H -1.591 -0.132 0.622
H -0.430 -0.021 3.650

15
COC(=O)CC(=N)O conformer 3, 0.081 eV
C -0.237 -2.463 0.110
O -0.353 -1.053 -0.117
C -0.121 -0.296 0.962
O 0.136 -0.732 2.052
C -0.269 1.175 0.637
C 0.344 1.550 -0.680
N -0.203 2.066 -1.698
O 1.667 1.286 -0.686
H -0.976 -2.789 0.837
H -0.415 -2.926 -0.853
H 0.757 -2.702 0.477
H -1.331 1.414 0.628
H 0.208 1.732 1.440
H -1.196 2.201 -1.548
H 1.987 1.537 -1.561

15
COC(=O)CC(=N)O conformer 4, 0.083 eV
C -2.595 -0.162 -1.081
O -1.566 0.564 -0.397
C -0.462 -0.153 -0.143
O -0.318 -1.303 -0.455
C 0.542 0.682 0.620
C 1.905 0.059 0.606
N 2.517 -0.532 1.543
O 2.486 0.200 -0.601
H -2.905 -1.021 -0.492
H -2.232 -0.503 -2.047
H -3.413 0.538 -1.203
H 0.183 0.786 1.642
H 0.580 1.675 0.175
H 1.950 -0.567 2.382
H 3.331 -0.263 -0.549

**CP(C)CC(=N)O**

conformer	shape	relative energy (eV)
1	C1-P2-C4-C5 55°; P2-C4-C5-N6 -88°; C4-C5-O7-H17 -178°	0.000
2	C1-P2-C4-C5 78°; P2-C4-C5-N6 25°; C4-C5-O7-H17 -178°	0.033
3	C1-P2-C4-C5 53°; P2-C4-C5-N6 0°; C4-C5-O7-H17 180°	0.190
4	C1-P2-C4-C5 72°; P2-C4-C5-N6 -128°; C4-C5-O7-H17 -11°	0.223
5	C1-P2-C4-C5 53°; P2-C4-C5-N6 -90°; C4-C5-O7-H17 4°	0.273

17
CP(C)CC(=N)O conformer 1, 0.000 eV
C -1.723 0.269 0.820
P -0.855 1.049 -0.596
C -0.772 -0.393 -1.725
C 0.886 1.103 0.064
C 1.445 -0.206 0.511
N 1.368 -0.760 1.651
O 2.074 -0.858 -0.494
H -1.754 0.960 1.662
H -2.751 0.069 0.519
H -1.258 -0.666 1.134
H -0.438 -1.302 -1.225
H -0.095 -0.177 -2.549
H -1.768 -0.557 -2.137
H 0.874 1.804 0.898
H 1.513 1.522 -0.722
H 0.880 -0.162 2.308
H 2.374 -1.694 -0.116

17
CP(C)CC(=N)O conformer 2, 0.033 eV
C 0.754 0.391 -1.625
P 1.073 -0.238 0.069
C 1.797 1.267 0.829
C -0.634 -0.074 0.755
C -1.554 -1.173 0.305
N -1.273 -2.348 -0.078
O -2.847 -0.782 0.356
H 0.251 1.358 -1.609
H 1.698 0.488 -2.161
H 0.134 -0.325 -2.164
H 2.789 1.437 0.412
H 1.182 2.150 0.651
H 1.907 1.118 1.902
H -0.570 -0.108 1.845
H -1.074 0.889 0.490
H -0.269 -2.501 -0.061
H -3.365 -1.551 0.084

17
CP(C)CC(=N)O conformer 3, 0.190 eV
C -1.250 1.256 0.952
P 0.049 1.402 -0.338
C -0.747 0.580 -1.775
C 1.312 0.168 0.199
C 0.995 -1.272 0.497
N -0.095 -1.916 0.463
O 2.126 -1.923 0.858
H -1.690 0.267 1.065
H -2.043 1.963 0.709
H -0.825 1.556 1.910
H -1.523 1.243 -2.153
H -0.003 0.461 -2.562
H -1.191 -0.393 -1.570
H 1.791 0.584 1.090
H 2.096 0.177 -0.562
H -0.858 -1.318 0.179
H 1.859 -2.834 1.037

17
CP(C)CC(=N)O conformer 4, 0.223 eV
C -1.267 1.151 -0.510
P -0.352 -0.376 -0.938
C 0.927 0.300 -2.061
C 0.677 -0.535 0.596
C -0.152 -0.955 1.781
N -0.211 -0.395 2.915
O -0.908 -2.063 1.591
H -1.867 1.467 -1.361
H -1.939 0.946 0.322
H -0.590 1.959 -0.230
H 0.459 0.600 -2.998
H 1.432 1.163 -1.626
H 1.663 -0.470 -2.286
H 1.193 0.400 0.817
H 1.428 -1.305 0.399
H 0.415 0.402 2.933
H -0.908 -2.289 0.654

**C[S@](=O)CC(=N)O**

conformer	shape	relative energy (eV)
1	C1-S2-C4-C5 56°; S2-C4-C5-N6 -132°; C4-C5-O7-H14 -16°; hydrogen bond O7-H···O3 1.76 Å	0.000
2	C1-S2-C4-C5 171°; S2-C4-C5-N6 131°; C4-C5-O7-H14 14°; hydrogen bond O7-H···O3 1.83 Å	0.088
3	C1-S2-C4-C5 54°; S2-C4-C5-N6 52°; C4-C5-O7-H14 180°; hydrogen bond N6-H···O3 2.26 Å	0.129
4	C1-S2-C4-C5 176°; S2-C4-C5-N6 -42°; C4-C5-O7-H14 178°; hydrogen bond N6-H···O3 2.22 Å	0.169
5	C1-S2-C4-C5 54°; S2-C4-C5-N6 -134°; C4-C5-O7-H14 -12°; hydrogen bond O7-H···O3 1.78 Å	0.171

14
C[S@](=O)CC(=N)O conformer 1, 0.000 eV
C 1.223 1.151 0.733
S -0.455 0.847 1.284
O -0.415 -0.401 2.111
C -1.144 0.324 -0.306
C -0.404 -0.837 -0.911
N -0.051 -0.786 -2.126
O -0.177 -1.886 -0.099
H 1.632 0.249 0.283
H 1.214 1.973 0.020
H 1.792 1.425 1.618
H -2.170 0.043 -0.067
H -1.144 1.167 -0.992
H 0.415 -1.656 -2.381
H -0.316 -1.612 0.833

14
C[S@](=O)CC(=N)O conformer 2, 0.088 eV
C 1.919 -1.308 0.195
S 0.381 -0.735 0.909
O -0.653 -1.762 0.571
C 0.092 0.595 -0.282
C -1.285 1.179 -0.110
N -1.424 2.435 -0.041
O -2.307 0.303 -0.092
H 1.741 -1.582 -0.843
H 2.663 -0.518 0.277
H 2.232 -2.177 0.768
H 0.178 0.134 -1.269
H 0.837 1.374 -0.150
H -2.414 2.665 0.036
H -1.961 -0.604 0.029

14
C[S@](=O)CC(=N)O conformer 3, 0.129 eV
C 1.522 -0.822 -0.579
S 0.236 -0.132 -1.623
O 0.549 1.308 -1.788
C -1.126 -0.241 -0.422
C -0.805 0.424 0.884
N -0.377 1.597 1.075
O -0.995 -0.417 1.927
H 1.246 -1.833 -0.282
H 1.660 -0.176 0.286
H 2.426 -0.841 -1.182
H -1.958 0.258 -0.916
H -1.368 -1.294 -0.284
H -0.243 2.078 0.188
H -0.767 0.091 2.717

14
C[S@](=O)CC(=N)O conformer 4, 0.169 eV
C -1.220 1.986 0.235
S 0.172 1.133 -0.509
O -0.230 0.802 -1.898
C -0.027 -0.385 0.458
C 0.967 -1.426 0.017
N 1.323 -1.723 -1.157
O 1.477 -2.087 1.082
H -1.030 2.137 1.296
H -2.120 1.397 0.071
H -1.303 2.945 -0.270
H 0.114 -0.145 1.511
H -1.044 -0.742 0.290
H 0.849 -1.137 -1.840
H 2.071 -2.754 0.715

**Cc1ccc(CC(=N)O)cc1**

conformer	shape	relative energy (eV)
1	C4-C5-C6-C7 -88°; C5-C6-C7-N8 0°; C6-C7-O9-H20 180°	0.000
2	C4-C5-C6-C7 -84°; C5-C6-C7-N8 1°; C6-C7-O9-H20 -180°	0.001
3	C4-C5-C6-C7 -94°; C5-C6-C7-N8 108°; C6-C7-O9-H20 178°	0.079
4	C4-C5-C6-C7 74°; C5-C6-C7-N8 -135°; C6-C7-O9-H20 -12°	0.146
5	C4-C5-C6-C7 -80°; C5-C6-C7-N8 105°; C6-C7-O9-H20 176°	0.198